Calculated electron affinities of radicals (isolated molecules, 298.15 K, ±0.6 kcal/mol)

radical: anion; electron affinity (kcal/mol)
CN(Cc1ccccc1)C(=O)[CH]N: CN(Cc1ccccc1)C(=O)[CH-]N; 24.7
O=S(=O)(NC1CCCC1)[C]1CCCCN1: O=S(=O)(NC1CCCC1)[C-]1CCCCN1; 28.0
CN(Cc1ccccc1)C(=O)C[NH]: CN(Cc1ccccc1)C(=O)C[NH-]; 30.8
CC(=O)OCC=CC(=O)[CH]N: CC(=O)OCC=CC(=O)[CH-]N; 34.8
CC(=O)OCC=CC(=O)C[NH]: CC(=O)OCC=CC(=O)C[NH-]; 38.0
[CH2]C(=O)OCC=CC(=O)CN: [CH2-]C(=O)OCC=CC(=O)CN; 49.9
O=S(=O)([N]C1CCCC1)C1CCCCN1: O=S(=O)([N-]C1CCCC1)C1CCCCN1; 69.8